## Proton affinities of C=CC(COC)CC(C=C)c1ccc(Cl)cc1, calculated (isolated molecules, 298.15 K, machine-learned potential, ±0.03 eV)

| ion formed | atom | proton affinity (eV) |
| --- | --- | --- |
| C=CC(C[OH+]C)CC(C=C)c1ccc(Cl)cc1 | O | 8.775 |